Calculated positions (Å), displacements from the relaxed shape (Å), forces (eV/Å, ±0.009) and work on the way back, half of force times distance (eV), a distorted molecule. Atoms in the order of the SMILES, hydrogens last

**CC(=O)O[C@@H]1C[C@@H]1S**

16
positions, displacements, forces, work
C -0.832 0.942 2.326 -0.030 0.030 -0.027 1.003 -2.217 1.688 0.071
C -0.618 -0.103 1.262 0.001 0.001 -0.007 -2.132 -0.203 0.381 0.003
O -1.430 -0.953 0.954 -0.030 0.012 -0.011 0.440 0.281 0.179 0.006
O 0.531 0.066 0.674 -0.039 -0.008 0.029 1.980 0.023 -1.761 0.064
C 0.805 -0.784 -0.461 0.009 0.007 -0.023 -0.990 -0.153 1.371 0.021
C 1.614 -0.230 -1.532 -0.019 -0.001 -0.003 1.008 1.789 -0.280 0.010
C 0.169 -0.496 -1.803 0.009 -0.012 -0.041 -0.485 0.548 0.632 0.018
S -0.882 0.938 -1.977 0.010 0.009 -0.009 0.068 -0.241 -0.033 0.001
H 0.063 0.930 3.009 0.000 0.013 -0.002 -0.913 0.102 -0.608 -0.001
H -0.914 1.890 1.915 -0.032 -0.008 0.015 -0.132 1.735 -0.896 0.012
H -1.726 0.681 2.887 -0.022 -0.004 -0.023 0.084 0.099 -0.022 0.001
H 0.897 -1.803 -0.128 0.016 0.028 0.031 0.042 -0.210 -0.243 0.006
H 2.328 -0.844 -2.027 -0.020 0.022 -0.003 0.433 -0.341 -0.120 0.008
H 1.927 0.836 -1.413 0.001 0.033 -0.007 -0.411 -1.057 -0.171 0.017
H -0.106 -1.346 -2.397 -0.010 -0.005 -0.031 0.036 -0.186 -0.132 -0.002
H -1.964 0.383 -1.418 0.015 -0.009 -0.019 -0.031 0.031 0.014 0.001

Sum of the work: 0.234 eV. Energy above the relaxed shape: 0.230 eV